Bond strengths, calculated (isolated molecules, 298.15 K, ±0.4 kcal/mol):

**C=CCC(C)Br**

bond,radicals formed,bond dissociation enthalpy (kcal/mol)
C-C,[CH]=C + [CH2]C(C)Br,98.3
C-C,[CH2]C=C + C[CH]Br,74.4
C-C,C=CC[CH]Br + [CH3],90.0
C-Br,C=CC[CH]C + [Br],71.5
C-H,[CH]=CCC(C)Br + [H],111.0
C-H,C=[C]CC(C)Br + [H],108.1
C-H,C=C[CH]C(C)Br + [H],85.1
C-H,C=CC[C](C)Br + [H],97.2
C-H,[CH2]C(Br)CC=C + [H],99.9

**C=CCCC(F)Br**

bond,radicals formed,bond dissociation enthalpy (kcal/mol)
C-C,[CH]=C + [CH2]CC(F)Br,101.0
C-C,[CH2]C=C + [CH2]C(F)Br,74.8
C-C,[CH2]CC=C + F[CH]Br,93.7
C-F,C=CCC[CH]Br + [F],112.2
C-Br,C=CCC[CH]F + [Br],71.3
C-H,[CH]=CCCC(F)Br + [H],111.7
C-H,C=[C]CCC(F)Br + [H],107.9
C-H,C=C[CH]CC(F)Br + [H],86.1
C-H,C=CC[CH]C(F)Br + [H],98.1
C-H,C=CCC[C](F)Br + [H],98.9

**C=CCCCBr**

bond,radicals formed,bond dissociation enthalpy (kcal/mol)
C-C,[CH]=C + [CH2]CCBr,101.1
C-C,[CH2]C=C + [CH2]CBr,73.4
C-C,[CH2]CC=C + [CH2]Br,90.7
C-Br,[CH2]CCC=C + [Br],72.0
C-H,[CH]=CCCCBr + [H],111.5
C-H,C=[C]CCCBr + [H],107.7
C-H,C=C[CH]CCBr + [H],86.5
C-H,C=CC[CH]CBr + [H],96.5
C-H,C=CCC[CH]Br + [H],99.2

**CC#CC(C)Br**

bond,radicals formed,bond dissociation enthalpy (kcal/mol)
C-C,[CH3] + [C]#CC(C)Br,126.6
C-C,[C]#CC + C[CH]Br,120.8
C-C,CC#C[CH]Br + [CH3],78.7
C-Br,CC#C[CH]C + [Br],57.8
C-H,[CH2]C#CC(C)Br + [H],90.7
C-H,CC#C[C](C)Br + [H],86.7
C-H,[CH2]C(Br)C#CC + [H],100.1

**CC(=O)C(Br)CCl**

bond,radicals formed,bond dissociation enthalpy (kcal/mol)
C-C,[CH3] + O=[C]C(Br)CCl,87.5
C-C,C[C]=O + ClC[CH]Br,80.3
C-Br,CC(=O)[CH]CCl + [Br],61.8
C-C,CC(=O)[CH]Br + [CH2]Cl,79.6
C-Cl,[CH2]C(Br)C(C)=O + [Cl],81.9
C-H,[CH2]C(=O)C(Br)CCl + [H],96.4
C-H,CC(=O)[C](Br)CCl + [H],90.0
C-H,CC(=O)C(Br)[CH]Cl + [H],95.8

**CC(=O)C(C)Br**

bond,radicals formed,bond dissociation enthalpy (kcal/mol)
C-C,[CH3] + CC(Br)[C]=O,85.0
C-C,C[C]=O + C[CH]Br,80.6
C-C,CC(=O)[CH]Br + [CH3],82.1
C-Br,C[CH]C(C)=O + [Br],60.8
C-H,[CH2]C(=O)C(C)Br + [H],96.0
C-H,C[C](Br)C(C)=O + [H],88.1
C-H,[CH2]C(Br)C(C)=O + [H],99.9

**CC(=O)CC(Br)CO**

bond,radicals formed,bond dissociation enthalpy (kcal/mol)
C-C,[CH3] + O=[C]CC(Br)CO,85.3
C-C,C[C]=O + [CH2]C(Br)CO,81.4
C-C,[CH2]C(C)=O + OC[CH]Br,85.4
C-Br,CC(=O)C[CH]CO + [Br],70.8
C-C,CC(=O)C[CH]Br + [CH2]O,88.1
C-O,[CH2]C(Br)CC(C)=O + [OH],93.9
C-H,[CH2]C(=O)CC(Br)CO + [H],95.7
C-H,CC(=O)[CH]C(Br)CO + [H],92.4
C-H,CC(=O)C[C](Br)CO + [H],97.0
C-H,CC(=O)CC(Br)[CH]O + [H],87.0
O-H,CC(=O)CC(Br)C[O] + [H],106.6

**CC(=O)CC(C)Br**

bond,radicals formed,bond dissociation enthalpy (kcal/mol)
C-C,[CH3] + CC(Br)C[C]=O,85.0
C-C,C[C]=O + [CH2]C(C)Br,81.3
C-C,[CH2]C(C)=O + C[CH]Br,83.3
C-C,CC(=O)C[CH]Br + [CH3],90.1
C-Br,C[CH]CC(C)=O + [Br],71.0
C-H,[CH2]C(=O)CC(C)Br + [H],96.4
C-H,CC(=O)[CH]C(C)Br + [H],91.7
C-H,C[C](Br)CC(C)=O + [H],97.3
C-H,[CH2]C(Br)CC(C)=O + [H],100.0